Electron affinities of radicals, computed (gas phase, 298.15 K, machine-learned potential, ±0.6 kcal/mol):

| radical | anion | electron affinity (kcal/mol) |
| --- | --- | --- |
| [CH2]C(=O)Nc1c[nH]c2cc(O)ccc12 | [CH2-]C(=O)Nc1c[nH]c2cc(O)ccc12 | 40.0 |
| CC(=O)[N]c1c[nH]c2cc(O)ccc12 | CC(=O)[N-]c1c[nH]c2cc(O)ccc12 | 52.5 |
| CC(=O)NC1=C[N]c2cc(O)ccc21 | CC(=O)Nc1c[n-]c2cc(O)ccc12 | 57.6 |
| CC(=O)Nc1c[nH]c2cc([O])ccc12 | CC(=O)Nc1c[nH]c2cc([O-])ccc12 | 51.0 |
| [CH2]C(=O)Nc1c[nH]c2cc([N+](=O)[O-])ccc12 | [CH2-]C(=O)Nc1c[nH]c2cc([N+](=O)[O-])ccc12 | 48.8 |
| CC(=O)[N]c1c[nH]c2cc([N+](=O)[O-])ccc12 | CC(=O)[N-]c1c[nH]c2cc([N+](=O)[O-])ccc12 | 65.0 |
| CC(=O)NC1=C[N]c2cc([N+](=O)[O-])ccc21 | CC(=O)Nc1c[n-]c2cc([N+](=O)[O-])ccc12 | 73.7 |
| [CH2]C(=O)Nc1ccc2c(Br)c[nH]c2c1 | [CH2-]C(=O)Nc1ccc2c(Br)c[nH]c2c1 | 46.0 |
| CC(=O)[N]c1ccc2c(Br)c[nH]c2c1 | CC(=O)[N-]c1ccc2c(Br)c[nH]c2c1 | 62.0 |
| CC(=O)Nc1ccc2c(c1)[N]C=C2Br | CC(=O)Nc1ccc2c(Br)c[n-]c2c1 | 66.3 |
| [CH2]C(=O)Nc1ccc2c(C#N)c[nH]c2c1 | [CH2-]C(=O)Nc1ccc2c(C#N)c[nH]c2c1 | 49.9 |
| CC(=O)[N]c1ccc2c(C#N)c[nH]c2c1 | CC(=O)[N-]c1ccc2c(C#N)c[nH]c2c1 | 67.5 |
| CC(=O)Nc1ccc2c(c1)[N]C=C2C#N | CC(=O)Nc1ccc2c(C#N)c[n-]c2c1 | 77.7 |
| [CH2]C(=O)Nc1ccc2c(C(N)=O)c[nH]c2c1 | [CH2-]C(=O)Nc1ccc2c(C(N)=O)c[nH]c2c1 | 47.9 |
| CC(=O)[N]c1ccc2c(C(N)=O)c[nH]c2c1 | CC(=O)[N-]c1ccc2c(C(N)=O)c[nH]c2c1 | 64.3 |
| CC(=O)Nc1ccc2c(C([NH])=O)c[nH]c2c1 | CC(=O)Nc1ccc2c(C([NH-])=O)c[nH]c2c1 | 68.5 |
| CC(=O)Nc1ccc2c(c1)[N]C=C2C(N)=O | CC(=O)Nc1ccc2c(C(N)=O)c[n-]c2c1 | 72.6 |
| [CH2]C(=O)Nc1ccc2c(C=O)c[nH]c2c1 | [CH2-]C(=O)Nc1ccc2c(C=O)c[nH]c2c1 | 47.4 |
| CC(=O)[N]c1ccc2c(C=O)c[nH]c2c1 | CC(=O)[N-]c1ccc2c(C=O)c[nH]c2c1 | 64.3 |
| CC(=O)Nc1ccc2c(c1)[N]C=C2C=O | CC(=O)Nc1ccc2c(C=O)c[n-]c2c1 | 77.0 |
| [CH2]C(=O)Nc1ccc2c(CN)c[nH]c2c1 | [CH2-]C(=O)Nc1ccc2c(CN)c[nH]c2c1 | 45.1 |
| CC(=O)[N]c1ccc2c(CN)c[nH]c2c1 | CC(=O)[N-]c1ccc2c(CN)c[nH]c2c1 | 59.0 |
| CC(=O)Nc1ccc2c(C[NH])c[nH]c2c1 | CC(=O)Nc1ccc2c(C[NH-])c[nH]c2c1 | 21.5 |
| CC(=O)Nc1ccc2c(c1)[N]C=C2CN | CC(=O)Nc1ccc2c(CN)c[n-]c2c1 | 62.6 |
| [CH2]C(=O)Nc1ccc2c(N(C)C)c[nH]c2c1 | [CH2-]C(=O)Nc1ccc2c(N(C)C)c[nH]c2c1 | 42.6 |
| CC(=O)[N]c1ccc2c(N(C)C)c[nH]c2c1 | CC(=O)[N-]c1ccc2c(N(C)C)c[nH]c2c1 | 57.1 |
| CC(=O)Nc1ccc2c(c1)[N]C=C2N(C)C | CC(=O)Nc1ccc2c(N(C)C)c[n-]c2c1 | 50.2 |
| [CH2]C(=O)Nc1ccc2c(NC(C)=O)c[nH]c2c1 | [CH2-]C(=O)Nc1ccc2c(NC(C)=O)c[nH]c2c1 | 45.3 |
| CC(=O)[N]c1ccc2c(NC(C)=O)c[nH]c2c1 | CC(=O)[N-]c1ccc2c(NC(C)=O)c[nH]c2c1 | 60.3 |
| CC(=O)[N]c1c[nH]c2cc(NC(C)=O)ccc12 | CC(=O)[N-]c1c[nH]c2cc(NC(C)=O)ccc12 | 53.6 |
| [CH2]C(=O)Nc1c[nH]c2cc(NC(C)=O)ccc12 | [CH2-]C(=O)Nc1c[nH]c2cc(NC(C)=O)ccc12 | 40.8 |
| CC(=O)NC1=C[N]c2cc(NC(C)=O)ccc21 | CC(=O)Nc1ccc2c(NC(C)=O)c[n-]c2c1 | 64.7 |
| [CH2]C(=O)Nc1ccc2c(OC(C)=O)c[nH]c2c1 | [CH2-]C(=O)Nc1ccc2c(OC(C)=O)c[nH]c2c1 | 44.6 |
| CC(=O)[N]c1ccc2c(OC(C)=O)c[nH]c2c1 | CC(=O)[N-]c1ccc2c(OC(C)=O)c[nH]c2c1 | 59.8 |
| [CH2]C(=O)Oc1c[nH]c2cc(NC(C)=O)ccc12 | [CH2-]C(=O)Oc1c[nH]c2cc(NC(C)=O)ccc12 | 49.7 |
| CC(=O)Nc1ccc2c(c1)[N]C=C2OC(C)=O | CC(=O)Nc1ccc2c(OC(C)=O)c[n-]c2c1 | 63.6 |
| [CH2]C(=O)Nc1ccc2c(S(C)(=O)=O)c[nH]c2c1 | [CH2-]C(=O)Nc1ccc2c(S(C)(=O)=O)c[nH]c2c1 | 50.0 |
| CC(=O)[N]c1ccc2c(S(C)(=O)=O)c[nH]c2c1 | CC(=O)[N-]c1ccc2c(S(C)(=O)=O)c[nH]c2c1 | 67.5 |
| [CH2]S(=O)(=O)c1c[nH]c2cc(NC(C)=O)ccc12 | [CH2-]S(=O)(=O)c1c[nH]c2cc(NC(C)=O)ccc12 | 51.5 |
| CC(=O)Nc1ccc2c(c1)[N]C=C2S(C)(=O)=O | CC(=O)Nc1ccc2c(S(C)(=O)=O)c[n-]c2c1 | 80.8 |
| [CH2]C(=O)Nc1ccc2c(S)c[nH]c2c1 | [CH2-]C(=O)Nc1ccc2c(S)c[nH]c2c1 | 45.3 |
| CC(=O)[N]c1ccc2c(S)c[nH]c2c1 | CC(=O)[N-]c1ccc2c(S)c[nH]c2c1 | 61.0 |
| CC(=O)Nc1ccc2c([S])c[nH]c2c1 | CC(=O)Nc1ccc2c([S-])c[nH]c2c1 | 47.8 |
| CC(=O)Nc1ccc2c(c1)[N]C=C2S | CC(=O)Nc1ccc2c(S)c[n-]c2c1 | 63.3 |